Bond lengths and angles, calculated (gas phase, atoms numbered as in the SMILES, hydrogens last)

**NC(=O)[C@H]1CCC[C@H](C(F)(F)F)N1**

bond: length (Å)
N1-C2: 1.352
C2=O3: 1.217
C2-C4: 1.533
C4-C5: 1.526
C5-C6: 1.524
C6-C7: 1.526
C7-C8: 1.525
C8-C9: 1.513
C9-F10: 1.337
C9-F11: 1.343
C9-F12: 1.335
C8-N13: 1.461
N13-C4: 1.466

angle: value (degrees)
N1-C2-O3: 123.7
N1-C2-C4: 114.3
O3-C2-C4: 121.9
C2-C4-C5: 111.5
C2-C4-N13: 110.3
C5-C4-N13: 114.1
C4-C5-C6: 111.4
C5-C6-C7: 110.9
C6-C7-C8: 108.7
C7-C8-C9: 112.5
C7-C8-N13: 113.8
C9-C8-N13: 107.9
C8-C9-F10: 111.3
C8-C9-F11: 111.5

**NC(=O)[C@H]1CCC[C@@H](Cl)N1**

bond: length (Å)
N1-C2: 1.354
C2=O3: 1.216
C2-C4: 1.521
C4-C5: 1.527
C5-C6: 1.522
C6-C7: 1.525
C7-C8: 1.512
C8-Cl9: 1.788
C8-N10: 1.448
N10-C4: 1.466

angle: value (degrees)
N1-C2-O3: 123.9
N1-C2-C4: 115.1
O3-C2-C4: 121.0
C2-C4-C5: 108.6
C2-C4-N10: 111.2
C5-C4-N10: 109.7
C4-C5-C6: 110.6
C5-C6-C7: 110.2
C6-C7-C8: 109.3
C7-C8-Cl9: 110.7
C7-C8-N10: 110.8
Cl9-C8-N10: 107.9
C8-N10-C4: 112.0

**NC(=O)[C@H]1CCC[C@H](S)N1**

bond: length (Å)
N1-C2: 1.355
C2=O3: 1.216
C2-C4: 1.521
C4-C5: 1.528
C5-C6: 1.522
C6-C7: 1.523
C7-C8: 1.523
C8-S9: 1.847
C8-N10: 1.451
N10-C4: 1.462

angle: value (degrees)
N1-C2-O3: 123.7
N1-C2-C4: 115.2
O3-C2-C4: 121.1
C2-C4-C5: 108.3
C2-C4-N10: 111.4
C5-C4-N10: 109.7
C4-C5-C6: 110.9
C5-C6-C7: 110.1
C6-C7-C8: 111.8
C7-C8-S9: 112.9
C7-C8-N10: 110.2
S9-C8-N10: 114.8
C8-N10-C4: 114.3

**NC(=O)[C@H]1CCC[C@H]([N+](=O)[O-])N1**

bond: length (Å)
N1-C2: 1.366
C2=O3: 1.211
C2-C4: 1.523
C4-C5: 1.514
C5-C6: 1.525
C6-C7: 1.524
C7-C8: 1.517
C8-N9: 1.570
N9=O10: 1.223
N9-O11: 1.217
C8-N12: 1.411
N12-C4: 1.467

angle: value (degrees)
N1-C2-O3: 123.1
N1-C2-C4: 113.2
O3-C2-C4: 123.6
C2-C4-C5: 112.9
C2-C4-N12: 107.6
C5-C4-N12: 109.4
C4-C5-C6: 109.1
C5-C6-C7: 110.7
C6-C7-C8: 111.5
C7-C8-N9: 109.2
C7-C8-N12: 112.4
N9-C8-N12: 111.4
C8-N9-O10: 117.1
C8-N9-O11: 117.8

**NC(=O)[C@H]1CCC[C@H](c2ccccc2)N1**

bond: length (Å)
N1-C2: 1.352
C2=O3: 1.217
C2-C4: 1.534
C4-C5: 1.526
C5-C6: 1.523
C6-C7: 1.524
C7-C8: 1.529
C8-C9: 1.506
C9:C10: 1.396
C10:C11: 1.390
C11:C12: 1.391
C12:C13: 1.389
C13:C14: 1.391
C8-N15: 1.473
N15-C4: 1.465
C14:C9: 1.393

angle: value (degrees)
N1-C2-O3: 123.6
N1-C2-C4: 114.2
O3-C2-C4: 122.1
C2-C4-C5: 111.0
C2-C4-N15: 110.3
C5-C4-N15: 114.7
C4-C5-C6: 110.9
C5-C6-C7: 110.2
C6-C7-C8: 110.3
C7-C8-C9: 112.8
C7-C8-N15: 113.2
C9-C8-N15: 109.1
C8-C9-C10: 120.9
C8-C9-C14: 120.5

**N[C@H]1CCC[C@@H](C=O)N1**

bond: length (Å)
N1-C2: 1.443
C2-C3: 1.517
C3-C4: 1.522
C4-C5: 1.523
C5-C6: 1.527
C6-C7: 1.508
C7=O8: 1.206
C6-N9: 1.461
N9-C2: 1.470

angle: value (degrees)
N1-C2-C3: 110.1
N1-C2-N9: 111.8
C3-C2-N9: 108.7
C2-C3-C4: 111.0
C3-C4-C5: 110.5
C4-C5-C6: 110.4
C5-C6-C7: 108.6
C5-C6-N9: 109.3
C7-C6-N9: 108.1
C6-C7-O8: 124.4
C6-N9-C2: 113.6